## Enthalpies of isomers (computed, gas phase, 298.15 K, machine-learned potential, ±1.1 kJ/mol)

### C12H19NO3

{"isomer": "O=[N+]([O-])[C@@H]1OCC[C@@]23CCCC[C@H]2CC[C@H]13", "delta_h_relative_to_the_lowest_isomer_listed_kj_per_mol": 99.7}
{"isomer": "O=[N+]([O-])[C@@H]1OCC[C@]23CCCC[C@@H]2CC[C@@H]13", "delta_h_relative_to_the_lowest_isomer_listed_kj_per_mol": 91.1}
{"isomer": "O=[N+]([O-])[C@@H]1OCC[C@]23CCCC[C@@H]2CC[C@H]13", "delta_h_relative_to_the_lowest_isomer_listed_kj_per_mol": 14.9}
{"isomer": "O=[N+]([O-])[C@@H]1OCC[C@@]23CCCC[C@@H]2CC[C@@H]13", "delta_h_relative_to_the_lowest_isomer_listed_kj_per_mol": 0.0}

### C9H6F4N6O2

{"isomer": "C/C(=N/O)c1nc(F)c(NC(=O)NC#N)nc1C(F)(F)F", "delta_h_relative_to_the_lowest_isomer_listed_kj_per_mol": 4.6}
{"isomer": "C/C(=N\\O)c1nc(F)c(NC(=O)NC#N)nc1C(F)(F)F", "delta_h_relative_to_the_lowest_isomer_listed_kj_per_mol": 0.0}

### C7H11NO2S

{"isomer": "CS/C=C\\C(=O)CNC(C)=O", "delta_h_relative_to_the_lowest_isomer_listed_kj_per_mol": 8.5}
{"isomer": "CS/C=C/C(=O)CNC(C)=O", "delta_h_relative_to_the_lowest_isomer_listed_kj_per_mol": 0.0}

### C14H15F5

{"isomer": "FC(F)[C@@H]1CC[C@@H]1C[C@@H](c1ccccc1)C(F)(F)F", "delta_h_relative_to_the_lowest_isomer_listed_kj_per_mol": 9.5}
{"isomer": "FC(F)[C@@H]1CC[C@@H]1C[C@H](c1ccccc1)C(F)(F)F", "delta_h_relative_to_the_lowest_isomer_listed_kj_per_mol": 8.9}
{"isomer": "FC(F)[C@@H]1CC[C@H]1C[C@@H](c1ccccc1)C(F)(F)F", "delta_h_relative_to_the_lowest_isomer_listed_kj_per_mol": 0.1}
{"isomer": "FC(F)[C@@H]1CC[C@H]1C[C@H](c1ccccc1)C(F)(F)F", "delta_h_relative_to_the_lowest_isomer_listed_kj_per_mol": 0.0}

### C2H3ClN2

{"isomer": "CC(Cl)=[N+]=[N-]", "delta_h_relative_to_the_lowest_isomer_listed_kj_per_mol": 113.3}
{"isomer": "[N-]=[N+]=CCCl", "delta_h_relative_to_the_lowest_isomer_listed_kj_per_mol": 91.7}
{"isomer": "N=C=NCCl", "delta_h_relative_to_the_lowest_isomer_listed_kj_per_mol": 0.0}

### C13H21BrFNO2S

{"isomer": "CS[C@@H]1CC[C@@](O)(Br)[C@H](/N=C\\[C@@H]2CCO[C@@H](F)C2)C1", "delta_h_relative_to_the_lowest_isomer_listed_kj_per_mol": 17.4}
{"isomer": "CS[C@@H]1CC[C@@](O)(Br)[C@@H](/N=C\\[C@H]2CCO[C@H](F)C2)C1", "delta_h_relative_to_the_lowest_isomer_listed_kj_per_mol": 13.4}
{"isomer": "CS[C@@H]1CC[C@@](O)(Br)[C@@H](/N=C/[C@@H]2CCO[C@H](F)C2)C1", "delta_h_relative_to_the_lowest_isomer_listed_kj_per_mol": 3.6}
{"isomer": "CS[C@@H]1CC[C@](O)(Br)[C@@H](/N=C/[C@H]2CCO[C@H](F)C2)C1", "delta_h_relative_to_the_lowest_isomer_listed_kj_per_mol": 0.0}

### C9H12N6O

{"isomer": "CO/C(=C\\[C@@H](N)c1cc[nH]n1)c1cnn[nH]1", "delta_h_relative_to_the_lowest_isomer_listed_kj_per_mol": 26.0}
{"isomer": "CO/C(=C/[C@@H](N)c1cc[nH]n1)c1cnn[nH]1", "delta_h_relative_to_the_lowest_isomer_listed_kj_per_mol": 0.0}

### C4H11BrOSSi

{"isomer": "C[S@@](=O)[C@H](Br)CC[SiH3]", "delta_h_relative_to_the_lowest_isomer_listed_kj_per_mol": 2.3}
{"isomer": "C[S@@](=O)[C@@H](Br)CC[SiH3]", "delta_h_relative_to_the_lowest_isomer_listed_kj_per_mol": 0.0}